Distorted molecules: calculated positions (Å), displacements from the relaxed shape (Å), forces (kcal/mol/Å, ±0.2) and work on the way back, half of force times distance (kcal/mol); atoms in the order of the SMILES, hydrogens last

C=C(C)[C@H]1C=CCC[C@H]1CF

26
positions, displacements, forces, work
C -0.452 -0.828 2.019 0.000 0.000 0.000 -0.4 0.7 -0.9 0.0
C -0.477 -1.272 0.759 0.000 0.000 0.000 -1.1 0.7 0.9 0.0
C -0.324 -2.731 0.439 0.000 0.000 0.000 -0.3 0.4 -0.4 0.0
C -0.708 -0.342 -0.423 0.000 0.000 0.000 30.0 -5.6 -5.7 0.0
C -1.611 0.763 -0.114 0.102 0.033 -0.015 -125.8 -78.2 12.2 7.8
C -1.417 2.023 0.033 0.000 0.000 0.000 34.1 63.6 3.3 0.0
C -0.029 2.577 -0.106 0.000 0.000 0.000 2.8 8.5 0.8 0.0
C 1.020 1.472 -0.087 0.000 0.000 0.000 -1.0 0.3 -0.4 0.0
C 0.583 0.309 -0.972 0.000 0.000 0.000 8.3 -6.0 -2.0 0.0
C 1.727 -0.658 -1.148 0.000 0.000 0.000 1.4 1.4 -0.1 0.0
F 1.389 -1.654 -2.061 0.000 0.000 0.000 -0.4 -0.5 -0.3 0.0
H -0.627 0.212 2.257 0.000 0.000 0.000 0.1 -0.3 0.0 0.0
H -0.279 -1.508 2.841 0.000 0.000 0.000 0.1 -0.3 0.3 0.0
H -1.249 -3.110 -0.002 0.000 0.000 0.000 0.0 -0.1 0.0 0.0
H 0.461 -2.906 -0.294 0.000 0.000 0.000 0.1 -0.2 0.0 0.0
H -0.112 -3.310 1.336 0.000 0.000 0.000 0.1 0.4 -0.2 0.0
H -1.123 -0.955 -1.228 0.000 0.000 0.000 -2.5 2.6 0.8 0.0
H -2.736 0.402 0.043 0.000 0.000 0.000 53.5 16.5 -7.5 0.0
H -2.212 2.726 0.250 0.000 0.000 0.000 -1.2 -4.7 -0.5 0.0
H 0.161 3.295 0.692 0.000 0.000 0.000 1.2 0.6 0.2 0.0
H 0.041 3.139 -1.042 0.000 0.000 0.000 0.8 0.6 -0.2 0.0
H 1.161 1.110 0.934 0.000 0.000 0.000 0.1 0.0 0.2 0.0
H 1.981 1.864 -0.426 0.000 0.000 0.000 -0.2 -0.3 0.1 0.0
H 0.339 0.708 -1.962 0.000 0.000 0.000 -0.2 0.0 -0.3 0.0
H 2.604 -0.146 -1.544 0.000 0.000 0.000 0.5 -0.2 -0.2 0.0
H 1.990 -1.144 -0.207 0.000 0.000 0.000 -0.2 0.2 -0.2 0.0

Sum of the work: 7.8 kcal/mol. Energy above the relaxed shape: 8.2 kcal/mol

Clc1ncccc1[C@H]1CO1

16
positions, displacements, forces, work
Cl 0.128 1.603 -2.373 0.135 0.021 0.054 -7.9 -0.4 -3.7 0.6
C -0.649 0.435 -1.299 0.014 -0.022 -0.021 105.0 20.0 42.4 -0.1
N -1.894 0.264 -1.447 0.042 0.110 -0.022 -91.8 -101.8 65.7 8.2
C -2.421 -0.734 -0.475 0.043 -0.032 0.067 -24.0 69.8 -56.0 3.5
C -1.688 -1.296 0.636 0.052 -0.033 0.139 -509.4 -63.2 -87.9 18.3
C -0.575 -1.102 0.573 -0.178 -0.173 -0.053 633.1 164.1 24.8 71.2
C 0.211 -0.083 -0.247 0.035 -0.038 0.032 -139.6 -22.9 -48.4 2.8
C 1.549 0.436 -0.168 -0.058 0.098 0.018 11.6 -134.7 -142.6 8.2
C 2.045 1.176 0.781 -0.046 -0.008 -0.128 118.0 197.0 258.7 20.1
O 2.397 -0.135 0.942 0.071 0.091 0.036 -25.0 -43.0 -16.8 3.1
H -3.525 -0.922 -0.628 -0.015 0.015 0.057 35.1 5.3 4.8 0.1
H -2.316 -2.014 1.070 -0.104 -0.064 -0.112 -2.1 -19.3 37.3 1.4
H 0.263 -1.238 1.298 0.042 0.105 -0.111 -27.2 -35.2 6.2 2.8
H 2.148 0.331 -1.135 -0.005 -0.029 -0.014 -25.4 9.7 29.0 0.3
H 3.119 1.786 0.913 0.148 -0.009 0.154 -69.4 -17.7 -39.2 8.1
H 1.438 1.626 1.804 0.056 0.102 0.152 19.1 -27.8 -74.3 6.5

Sum of the work: 155.1 kcal/mol. Energy above the relaxed shape: 146.5 kcal/mol

CS[C@H](N)C(=O)NCO

19
positions, displacements, forces, work
C 0.372 1.554 -2.001 -0.033 -0.034 -0.023 47.2 93.4 28.0 2.7
S -0.953 1.922 -0.831 -0.090 -0.020 -0.082 39.0 -11.9 48.4 3.6
C 0.050 1.195 0.771 0.116 -0.016 0.062 -45.8 5.2 -6.4 2.9
N 1.354 1.742 0.975 0.131 -0.057 0.001 -83.8 157.5 -19.4 10.0
C 0.270 -0.410 0.607 0.163 -0.101 -0.025 -165.4 252.4 -62.0 25.5
O 1.066 -0.879 1.233 0.053 -0.015 -0.007 175.0 -127.2 114.4 -5.2
N -0.745 -0.910 -0.015 0.065 0.087 0.059 2.0 -113.9 -13.8 5.3
C -0.658 -2.318 0.063 0.125 0.124 0.092 -74.1 -121.1 -105.7 17.0
O -1.036 -2.970 1.233 0.003 -0.019 -0.016 24.0 26.3 31.1 0.5
H 1.461 1.946 -1.576 0.100 -0.006 0.038 -66.5 -20.0 -20.9 3.7
H 0.425 0.524 -2.076 -0.035 0.003 0.110 2.5 -43.5 -25.4 1.5
H 0.088 2.224 -2.849 -0.035 0.104 0.034 13.0 -30.3 3.2 1.7
H -0.739 1.469 1.632 0.070 0.093 0.132 36.5 -23.6 -41.2 2.5
H 1.800 1.142 1.542 0.032 -0.013 0.007 52.5 -55.2 61.6 -1.4
H 1.150 2.759 1.522 0.022 0.080 0.064 30.7 -85.1 -42.3 4.4
H -1.533 -0.618 -0.531 0.037 -0.130 -0.038 -2.1 38.1 -3.4 2.5
H -1.480 -2.724 -0.689 0.080 0.090 0.000 29.2 22.6 29.0 -2.2
H 0.191 -2.947 -0.380 -0.002 -0.175 0.006 -1.4 48.1 15.9 4.2
H -0.279 -2.749 1.802 0.001 -0.043 0.013 -12.5 -11.8 9.0 -0.3

Sum of the work: 78.8 kcal/mol. Energy above the relaxed shape: 82.6 kcal/mol

C=C(C#N)CO/C=C\C=O

17
positions, displacements, forces, work
C -1.166 1.654 0.161 -0.014 0.015 -0.019 12.9 -34.0 13.0 0.5
C -1.089 0.859 1.257 -0.013 -0.004 -0.007 2.8 16.7 -19.8 0.0
C -1.524 1.355 2.517 -0.024 0.012 -0.031 -17.8 10.1 62.3 0.7
N -1.863 1.643 3.611 -0.038 -0.039 0.004 15.3 -10.8 -50.9 0.2
C -0.557 -0.551 1.266 0.004 0.004 0.003 -22.6 -18.1 -6.4 0.1
O -0.121 -0.923 -0.039 -0.034 0.028 -0.032 7.7 3.5 13.3 0.3
C 1.140 -0.521 -0.317 -0.023 0.009 -0.008 24.3 3.5 -5.2 0.2
C 1.709 -0.726 -1.535 0.008 -0.035 -0.010 3.3 18.5 17.1 0.4
C 0.968 -1.286 -2.650 -0.020 0.018 -0.005 31.7 -18.1 -48.8 0.4
O 1.466 -1.452 -3.788 -0.018 -0.004 -0.044 -25.6 10.9 52.4 0.9
H -0.816 1.256 -0.791 0.019 -0.013 -0.008 -4.8 7.8 4.8 0.1
H -1.529 2.651 0.258 0.006 0.006 0.010 -4.9 9.8 -2.9 0.0
H 0.226 -0.716 2.009 0.002 -0.051 -0.006 1.9 6.2 -2.1 0.1
H -1.376 -1.262 1.528 -0.009 -0.020 0.010 11.9 12.9 -5.3 0.2
H 1.724 -0.027 0.505 0.014 0.036 0.002 -17.5 -12.8 -17.5 0.4
H 2.733 -0.358 -1.685 0.020 -0.001 0.009 -13.5 -7.4 0.0 0.1
H -0.040 -1.636 -2.418 0.002 -0.002 0.027 -5.1 1.4 -3.9 0.1

Sum of the work: 4.7 kcal/mol. Energy above the relaxed shape: 4.8 kcal/mol

Fc1ccc(C(F)F)o1

12
positions, displacements, forces, work
F 1.822 -0.522 -2.689 0.104 -0.018 -0.239 -52.7 9.2 117.6 16.9
C 1.192 -0.416 -1.257 0.000 0.000 0.000 31.1 -1.8 -92.0 0.0
C 1.633 -0.827 -0.049 0.000 0.000 0.000 9.6 -3.9 -8.4 0.0
C 0.590 -0.433 0.853 0.000 0.000 0.000 -0.5 0.8 -1.5 0.0
C -0.363 0.172 0.106 0.000 0.000 0.000 4.1 -2.0 -3.0 0.0
C -1.661 0.777 0.465 0.000 0.000 0.000 -4.1 3.0 -2.1 0.0
F -1.699 2.094 0.136 0.000 0.000 0.000 0.9 -2.1 0.7 0.0
F -2.682 0.184 -0.205 0.000 0.000 0.000 1.7 0.0 1.0 0.0
O 0.001 0.188 -1.214 0.000 0.000 0.000 9.3 -2.8 -12.5 0.0
H 2.555 -1.334 0.163 0.000 0.000 0.000 -0.3 0.2 0.3 0.0
H 0.560 -0.581 1.918 0.000 0.000 0.000 0.9 -0.4 -0.5 0.0
H -1.844 0.681 1.534 0.000 0.000 0.000 0.3 -0.1 0.3 0.0

Sum of the work: 16.9 kcal/mol. Energy above the relaxed shape: 22.0 kcal/mol

CC(C)[C@H]1C(=O)NC(=O)[C@H]1CC(=O)O

27
positions, displacements, forces, work
C -0.632 -0.973 2.322 0.005 0.041 -0.053 25.7 -205.8 59.8 5.7
C 0.052 -0.526 1.217 -0.024 -0.076 0.065 75.7 85.3 -91.6 7.1
C 1.107 0.543 1.600 0.009 -0.062 0.032 -11.3 64.9 -21.4 2.4
C -0.849 0.035 0.107 0.096 -0.039 -0.015 -62.0 37.4 100.2 4.5
C -1.514 1.406 0.644 -0.008 -0.005 0.060 70.6 47.2 -91.2 3.1
O -2.282 1.609 1.495 -0.052 -0.023 -0.027 -47.4 -9.3 61.7 -0.5
N -1.038 2.541 -0.195 -0.052 0.149 0.053 104.5 -427.1 -78.6 36.6
C -0.168 1.899 -1.305 0.045 -0.006 -0.020 -90.7 11.6 99.5 3.1
O 0.280 2.488 -2.192 -0.152 -0.086 -0.139 43.9 40.0 -58.1 1.0
C -0.295 0.387 -1.172 0.084 -0.010 0.104 -109.1 31.9 -60.1 7.9
C 0.794 -0.296 -1.701 -0.072 0.026 0.052 149.8 -45.3 -73.0 7.9
C 0.654 -1.829 -1.975 0.051 -0.048 0.021 -232.3 94.1 23.0 7.9
O -0.548 -2.258 -1.977 -0.077 0.062 -0.053 86.6 1.4 0.3 3.3
O 1.687 -2.397 -2.263 -0.044 0.043 0.056 120.1 -159.3 -52.5 7.5
H -1.176 -0.340 2.786 0.052 -0.098 -0.080 -83.1 109.2 68.1 10.2
H 0.130 -1.391 3.172 0.041 0.010 0.083 -40.6 15.8 -46.6 2.7
H -1.385 -1.840 2.045 -0.079 -0.013 -0.050 36.2 31.2 14.1 2.0
H 0.629 -1.252 0.721 0.023 0.024 0.052 13.3 -37.1 -9.6 0.5
H 1.891 0.157 2.248 0.029 0.003 0.048 -3.8 -0.8 3.7 0.0
H 1.679 0.986 0.630 0.077 -0.083 -0.089 -33.6 -18.5 52.8 2.9
H 0.507 1.437 2.159 -0.111 0.041 0.014 40.6 -43.5 -29.4 3.4
H -1.764 -0.553 0.165 -0.005 0.092 0.113 4.8 -13.7 -21.6 1.9
H -1.198 3.351 -0.064 -0.072 -0.025 0.019 -60.5 307.2 47.1 1.2
H -1.173 0.164 -1.952 -0.002 -0.034 0.051 34.0 15.0 32.4 -0.5
H 1.139 0.243 -2.764 -0.065 0.118 -0.076 -16.8 -34.5 62.9 3.9
H 1.695 -0.262 -1.022 -0.004 -0.031 0.036 -13.1 8.4 -17.8 0.4
H 1.570 -3.459 -2.532 0.093 -0.099 -0.059 -1.3 94.4 25.9 5.5

Sum of the work: 131.6 kcal/mol. Energy above the relaxed shape: 128.4 kcal/mol